Effects of one substituent (computed, gas phase, 298.15 K, from a machine-learned potential, ±0.5 kcal/mol):

**Bond dissociation enthalpy**

substituent	molecule	product	bond dissociation enthalpy (kcal/mol)
H	O=CCC(=O)CO	[CH2]C=O + O=[C]CO	77.5
methoxycarbonyl	COC(=O)C(=O)CC(=O)CO	[CH2]C(=O)C(=O)OC + O=[C]CO	78.2
fluoromethyl	O=C(CO)CC(=O)CF	O=[C]CO + [CH2]C(=O)CF	78.7
oxiranyl	O=C(CO)CC(=O)C1CO1	O=[C]CO + [CH2]C(=O)C1CO1	79.5
hydroxy	O=C(O)CC(=O)CO	[CH2]C(=O)O + O=[C]CO	80.2
tert-butyl	CC(C)(C)C(=O)CC(=O)CO	[CH2]C(=O)C(C)(C)C + O=[C]CO	80.2
isopropyl	CC(C)C(=O)CC(=O)CO	[CH2]C(=O)C(C)C + O=[C]CO	80.3
acetoxy	CC(=O)OC(=O)CC(=O)CO	[CH2]C(=O)OC(C)=O + O=[C]CO	81.0

**Proton affinity**

substituent	molecule	product	proton affinity (kcal/mol)
nitro	CS(=O)(=O)c1cccc(C(=O)C[N+](=O)[O-])c1	CS(=O)(=O)c1cccc(C(=[OH+])C[N+](=O)[O-])c1	194.8
mercapto	CS(=O)(=O)c1cccc(C(=O)CS)c1	CS(=O)(=O)c1cccc(C(=[OH+])CS)c1	196.3
fluoro	CS(=O)(=O)c1cccc(C(=O)CF)c1	CS(=O)(=O)c1cccc(C(=[OH+])CF)c1	197.7
bromo	CS(=O)(=O)c1cccc(C(=O)CBr)c1	CS(=O)(=O)c1cccc(C(=[OH+])CBr)c1	198.0
methyl	CCC(=O)c1cccc(S(C)(=O)=O)c1	CCC(=[OH+])c1cccc(S(C)(=O)=O)c1	200.6
cyclopropyl	CS(=O)(=O)c1cccc(C(=O)CC2CC2)c1	CS(=O)(=O)c1cccc(C(=[OH+])CC2CC2)c1	200.8
ethyl	CCCC(=O)c1cccc(S(C)(=O)=O)c1	CCCC(=[OH+])c1cccc(S(C)(=O)=O)c1	201.9
methylthio	CSCC(=O)c1cccc(S(C)(=O)=O)c1	CSCC(=[OH+])c1cccc(S(C)(=O)=O)c1	205.3
carboxy	CS(=O)(=O)c1cccc(C(=O)CC(=O)O)c1	CS(=O)(=O)c1cccc(C(=[OH+])CC(=O)O)c1	206.3
methoxy	COCC(=O)c1cccc(S(C)(=O)=O)c1	COCC(=[OH+])c1cccc(S(C)(=O)=O)c1	207.8
hydroxymethyl	CS(=O)(=O)c1cccc(C(=O)CCO)c1	CS(=O)(=O)c1cccc(C(=[OH+])CCO)c1	208.6
amino	CS(=O)(=O)c1cccc(C(=O)CN)c1	CS(=O)(=O)c1cccc(C(=[OH+])CN)c1	212.6